# Isomers (calculated, isolated molecules, 298.15 K, ±0.8 kJ/mol)

## C9H16

isomer	relative enthalpy (kJ/mol)
CC/C=C(\CC)C1CC1	0.0
CC/C=C(/CC)C1CC1	0.1

## C12H24FN2O3PS

isomer	relative enthalpy (kJ/mol)
C[P@@](C[C@@H](O)N1CCCCC1)NS(=O)(=O)[C@H]1C[C@]1(C)F	0.0
C[P@@](C[C@@H](O)N1CCCCC1)NS(=O)(=O)[C@@H]1C[C@@]1(C)F	7.9
C[P@@](C[C@@H](O)N1CCCCC1)NS(=O)(=O)[C@H]1C[C@@]1(C)F	9.6
C[P@@](C[C@@H](O)N1CCCCC1)NS(=O)(=O)[C@@H]1C[C@]1(C)F	13.4

## C6H9FO2

isomer	relative enthalpy (kJ/mol)
COC/C=C/C(=O)CF	0.0
COC/C=C\C(=O)CF	3.1

## C3H7NOS

isomer	relative enthalpy (kJ/mol)
COC/N=C/S	0.0
COC/N=C\S	1.7